# Isomers, calculated (isolated molecules, 298.15 K)

## C18H26N4O (±1.4 kJ/mol)

isomer	enthalpy above the lowest of these (kJ/mol)
OCN1CC[C@@H]2CCC[C@@H]3CCC[C@]32[C@H](C#Cc2nc[nH]n2)C1	31.9
OCN1CC[C@@H]2CCC[C@@H]3CCC[C@]32[C@@H](C#Cc2nc[nH]n2)C1	15.5
OCN1CC[C@@H]2CCC[C@@H]3CCC[C@@]32[C@@H](C#Cc2nc[nH]n2)C1	5.6
OCN1CC[C@@H]2CCC[C@@H]3CCC[C@@]32[C@H](C#Cc2nc[nH]n2)C1	0.0

## C12H15N (±2 kJ/mol)

isomer	enthalpy above the lowest of these (kJ/mol)
C=CN[C@@H](C=C)Cc1ccccc1	5.4
C=CN[C@@H](C=C)c1ccc(C)cc1	0.0

## C11H17NO (±2 kJ/mol)

isomer	enthalpy above the lowest of these (kJ/mol)
CCc1cc(OC)ccc1N(C)C	103.9
CCc1cccc(OCN(C)C)c1	82.4
CC(C)(C)c1ncccc1CCO	40.1
CC(C)(C)c1cccnc1CCO	31.0
CC(=O)Cc1ccc(C(C)(C)C)[nH]1	0.0

## C7H10O4 (±0.9 kJ/mol)

isomer	enthalpy above the lowest of these (kJ/mol)
CC(=O)CCO/C=C\C(=O)O	14.8
CC(=O)CCO/C=C/C(=O)O	0.0

## C7H16OSSi (±0.8 kJ/mol)

isomer	enthalpy above the lowest of these (kJ/mol)
C[Si](C)(C)[C@@H]1CC[C@@H](O)S1	3.9
C[Si](C)(C)[C@@H]1CC[C@H](O)S1	0.0

## C13H26NO2PS (±1.2 kJ/mol)

isomer	enthalpy above the lowest of these (kJ/mol)
CC[C@@H]1[C@@H]([C@@H](CO)SC)C[C@]2(P(C)C)ONC[C@@H]12	84.5
CC[C@@H]1[C@@H]([C@@H](CO)SC)C[C@@]2(P(C)C)ONC[C@H]12	79.4
CC[C@@H]1[C@@H]([C@H](CO)SC)C[C@]2(P(C)C)ONC[C@H]12	1.5
CC[C@@H]1[C@@H]([C@H](CO)SC)C[C@@]2(P(C)C)ONC[C@@H]12	0.0

## C8H9BO2 (±2 kJ/mol)

isomer	enthalpy above the lowest of these (kJ/mol)
OB(O)[C@@H]1C=CC2=CC=C[C@@H]21	106.7
C=Cc1ccccc1B(O)O	8.7
C=Cc1cccc(B(O)O)c1	3.8
C=Cc1ccc(B(O)O)cc1	3.1
OB(O)/C=C/c1ccccc1	0.0

## C5H10O3S (±0.8 kJ/mol)

isomer	enthalpy above the lowest of these (kJ/mol)
CC(=O)O[C@@H](C)[S@](C)=O	0.9
CC(=O)O[C@@H](C)[S@@](C)=O	0.0